# Calculated conformers of C=C[C@@H](OC(=O)CC1CC1)C1CC1 (isolated molecules, atoms numbered as in the SMILES, hydrogens last, from a machine-learned potential, ±0.1 kcal/mol)

conformer: shape, relative energy (kcal/mol)
- 1: C1-C2-C3-O4 2°; C2-C3-O4-C5 -143°; C3-O4-C5-O6 2°; O4-C5-C7-C8 -172°; C5-C7-C8-C9 87°, 0.00
- 2: C1-C2-C3-O4 125°; C2-C3-O4-C5 -144°; C3-O4-C5-O6 1°; O4-C5-C7-C8 -173°; C5-C7-C8-C9 87°, 0.21
- 3: C1-C2-C3-O4 -134°; C2-C3-O4-C5 -141°; C3-O4-C5-O6 3°; O4-C5-C7-C8 -172°; C5-C7-C8-C9 157°, 0.23
- 4: C1-C2-C3-O4 122°; C2-C3-O4-C5 -141°; C3-O4-C5-O6 -1°; O4-C5-C7-C8 -70°; C5-C7-C8-C9 -78°, 0.25
- 5: C1-C2-C3-O4 113°; C2-C3-O4-C5 -88°; C3-O4-C5-O6 -4°; O4-C5-C7-C8 178°; C5-C7-C8-C9 156°, 0.39